# Isomers of C6H12N2O2S, calculated (gas phase, 298.15 K, ±0.5 kcal/mol)

| isomer | ΔH relative to the lowest isomer listed (kcal/mol) |
| --- | --- |
| COC(=O)N1CCN(S)CC1 | 0.0 |
| CSN1CCC([N+](=O)[O-])CC1 | 62.4 |
| CSC1CCN([N+](=O)[O-])CC1 | 65.9 |